Effects of one substituent, computed (gas phase, 298.15 K, ±0.7 kcal/mol):

Deprotonation enthalpy:

substituent	molecule	product	deprotonation enthalpy (kcal/mol)
hydroxymethyl	CC(=O)OCC(N)CCO	CC(=O)OCC([NH-])CCO	373.3
cyano	CC(=O)OCC(N)CC#N	CC(=O)OCC([NH-])CC#N	374.6
formyl	CC(=O)OCC(N)CC=O	CC(=O)OCC([NH-])CC=O	379.2
acetyl	CC(=O)CC(N)COC(C)=O	CC(=O)CC([NH-])COC(C)=O	380.0
methoxycarbonyl	COC(=O)CC(N)COC(C)=O	COC(=O)CC([NH-])COC(C)=O	382.6
acetoxy	CC(=O)OCC(N)COC(C)=O	CC(=O)OCC([NH-])COC(C)=O	382.7
fluoro	CC(=O)OCC(N)CF	CC(=O)OCC([NH-])CF	382.8
tert-butyl	CC(=O)OCC(N)CC(C)(C)C	CC(=O)OCC([NH-])CC(C)(C)C	383.2
methylthio	CSCC(N)COC(C)=O	CSCC([NH-])COC(C)=O	384.2
benzyl	CC(=O)OCC(N)CCc1ccccc1	CC(=O)OCC([NH-])CCc1ccccc1	384.3
vinyl	C=CCC(N)COC(C)=O	C=CCC([NH-])COC(C)=O	386.6
ethyl	CCCC(N)COC(C)=O	CCCC([NH-])COC(C)=O	387.0

Hydrolysis of the C(=O)-N bond with O:

substituent	molecule	product	reaction enthalpy (kcal/mol)
bromo	CN(CBr)C(=O)Cc1ccc(C#N)cc1	CNCBr + N#Cc1ccc(CC(=O)O)cc1	3.3
cyano	CN(CC#N)C(=O)Cc1ccc(C#N)cc1	CNCC#N + N#Cc1ccc(CC(=O)O)cc1	4.7
H	CN(C)C(=O)Cc1ccc(C#N)cc1	CNC + N#Cc1ccc(CC(=O)O)cc1	7.3
methylthio	CSCN(C)C(=O)Cc1ccc(C#N)cc1	CNCSC + N#Cc1ccc(CC(=O)O)cc1	7.6
oxiranyl	CN(CC1CO1)C(=O)Cc1ccc(C#N)cc1	CNCC1CO1 + N#Cc1ccc(CC(=O)O)cc1	7.6
propynyl	CC#CCN(C)C(=O)Cc1ccc(C#N)cc1	CC#CCNC + N#Cc1ccc(CC(=O)O)cc1	7.7
dimethylphosphino	CN(CP(C)C)C(=O)Cc1ccc(C#N)cc1	CNCP(C)C + N#Cc1ccc(CC(=O)O)cc1	8.2